# Bond dissociation enthalpy by substituent, calculated (isolated molecules, 298.15 K, machine-learned potential, ±0.5 kcal/mol)

substituent: molecule; product; bond dissociation enthalpy (kcal/mol)
carbamoyl: NCC(O)CC(N)=O; [CH2]N + NC(=O)C[CH]O; 80.5
bromo: NCC(O)CBr; [CH2]N + O[CH]CBr; 78.0
ethyl: CCCC(O)CN; CCC[CH]O + [CH2]N; 82.3
methylsulfonyl: CS(=O)(=O)CC(O)CN; CS(=O)(=O)C[CH]O + [CH2]N; 79.1
mercapto: NCC(O)CS; [CH2]N + O[CH]CS; 79.7
methoxy: COCC(O)CN; COC[CH]O + [CH2]N; 80.5
methylthio: CSCC(O)CN; CSC[CH]O + [CH2]N; 78.8
ethynyl: C#CCC(O)CN; C#CC[CH]O + [CH2]N; 82.4
hydroxymethyl: NCC(O)CCO; [CH2]N + O[CH]CCO; 81.4
nitro: NCC(O)C[N+](=O)[O-]; [CH2]N + O=[N+]([O-])C[CH]O; 80.5
acetyl: CC(=O)CC(O)CN; CC(=O)C[CH]O + [CH2]N; 80.1
carboxy: NCC(O)CC(=O)O; [CH2]N + O=C(O)C[CH]O; 80.9